**Computed bond lengths and angles of COc1ccc(/C=N/OC(=O)CN)cc1 (isolated molecules, atoms numbered as in the SMILES, hydrogens last)**

{"bond": "C1-O2", "length_angstrom": 1.416}
{"bond": "O2-C3", "length_angstrom": 1.354}
{"bond": "C3:C4", "length_angstrom": 1.391}
{"bond": "C4:C5", "length_angstrom": 1.394}
{"bond": "C5:C6", "length_angstrom": 1.390}
{"bond": "C6-C7", "length_angstrom": 1.458}
{"bond": "C7=N8", "length_angstrom": 1.278}
{"bond": "N8-O9", "length_angstrom": 1.415}
{"bond": "O9-C10", "length_angstrom": 1.367}
{"bond": "C10=O11", "length_angstrom": 1.197}
{"bond": "C10-C12", "length_angstrom": 1.519}
{"bond": "C12-N13", "length_angstrom": 1.446}
{"bond": "C6:C14", "length_angstrom": 1.404}
{"bond": "C14:C15", "length_angstrom": 1.377}
{"bond": "C15:C3", "length_angstrom": 1.402}

{"angle": "C1-O2-C3", "value_degrees": 117.1}
{"angle": "O2-C3-C4", "value_degrees": 124.5}
{"angle": "O2-C3-C15", "value_degrees": 115.5}
{"angle": "C4-C3-C15", "value_degrees": 120.0}
{"angle": "C3-C4-C5", "value_degrees": 119.1}
{"angle": "C4-C5-C6", "value_degrees": 121.4}
{"angle": "C5-C6-C7", "value_degrees": 118.9}
{"angle": "C5-C6-C14", "value_degrees": 118.8}
{"angle": "C7-C6-C14", "value_degrees": 122.3}
{"angle": "C6-C7-N8", "value_degrees": 121.1}
{"angle": "C7-N8-O9", "value_degrees": 108.8}
{"angle": "N8-O9-C10", "value_degrees": 113.2}
{"angle": "O9-C10-O11", "value_degrees": 117.4}
{"angle": "O9-C10-C12", "value_degrees": 118.2}